Calculated geometry and vibrations (isolated molecules, Å, at the energy minimum)

CC(=O)N[C@@H]1C[C@@H]2CCCCC[C@H](C(=O)Oc3cnns3)[C@@H]2C1, C16H23N3O3S

46
CC(=O)N[C@@H]1C[C@@H]2CCCCC[C@H](C(=O)Oc3cnns3)[C@@H]2C1
S 4.6800 2.5445 -1.1238
H 0.1058 2.4401 0.8330
H -1.7443 3.7479 -0.4458
H -3.9266 0.6660 -0.3207
H 1.0436 0.3731 1.4367
H 4.6073 2.3405 2.4240
H 1.3742 -2.6599 0.5584
H 0.2727 -1.7056 2.3472
H -1.8431 -0.4354 -0.7913
C 3.8783 2.3505 0.3670
O -0.0458 -4.7857 0.5142
H -0.9344 1.0778 -1.6366
C 0.3443 0.3207 0.5978
C -2.1525 -0.4064 0.2536
O 2.5539 2.1531 0.6095
C -1.9836 2.7002 -0.6461
C -0.7044 2.0077 -1.1219
N 6.1661 2.7098 -0.3616
H 0.4350 -0.6170 -1.3615
O 2.0868 2.1803 -1.5884
C 4.8064 2.4260 1.3694
H 1.9665 -0.6473 -0.5183
C 0.8901 -0.7366 -0.3748
H -1.1320 -2.4936 1.6413
H -1.9499 2.1767 1.4423
H -0.5274 -2.5017 -1.5856
H -1.2183 0.1448 2.1124
H -3.4766 2.7777 0.8714
N -0.1975 -2.9159 -0.7340
H -2.6586 -1.3575 0.4286
C -2.6447 2.1245 0.6004
H -2.0490 -5.4106 -1.1853
H -3.7190 0.4751 1.4040
C 1.7014 2.0572 -0.4599
C -3.1830 0.7041 0.4795
H -0.2313 2.6413 -1.8712
C -1.1417 -4.9811 -1.6037
N 6.0744 2.6271 0.9233
C -0.3673 -1.7408 1.4639
C -0.9270 -0.3417 1.1784
H -1.3995 -4.3524 -2.4535
C 0.5009 -2.0943 0.2400
C -0.4152 -4.2369 -0.5104
C 0.2996 1.7505 0.0068
H -0.5112 -5.8004 -1.9406
H -2.7034 2.7040 -1.4680

Vibrational wavenumbers, cm⁻¹: 18, 27, 35, 42, 46, 55, 70, 89, 106, 123, 132, 150, 177, 191, 228, 260, 291, 297, 306, 334, 341, 343, 352, 372, 400, 415, 432, 480, 520, 535, 565, 578, 604, 624, 645, 650, 693, 712, 727, 746, 764, 801, 809, 825, 840, 849, 849, 882, 887, 896, 935, 952, 980, 987, 991, 1003, 1007, 1025, 1054, 1060, 1068, 1077, 1098, 1115, 1124, 1131, 1137, 1159, 1164, 1182, 1201, 1218, 1225, 1229, 1252, 1260, 1282, 1290, 1301, 1307, 1317, 1322, 1330, 1338, 1340, 1347, 1355, 1361, 1382, 1395, 1400, 1404, 1411, 1412, 1416, 1428, 1480, 1484, 1490, 1493, 1495, 1496, 1499, 1503, 1530, 1533, 1539, 1741, 1806, 3020, 3023, 3028, 3032, 3039, 3041, 3046, 3046, 3056, 3057, 3058, 3062, 3074, 3077, 3085, 3088, 3101, 3122, 3122, 3142, 3146, 3253, 3660
Zero-point energy: 242.1 kcal/mol
Entropy at 298.15 K (vibrations below 60 cm^-1 counted as 60): 653.3 J/(mol K)
Rotational constants (GHz): 0.328, 0.135, 0.108

CC(=O)NC1C[C@@H]2CCCCCC[C@H]2C1, C13H23NO

38
CC(=O)NC1C[C@@H]2CCCCCC[C@H]2C1
H -0.3787 2.7607 -0.9573
H 0.0678 -3.6591 -0.2230
H 0.8499 1.0882 -0.6815
C -1.7069 1.0831 -0.7458
C 1.1065 1.2901 1.4361
H 0.8580 -5.5831 -1.0782
H 2.2972 -0.7923 -0.3375
H -1.8589 -1.4830 -0.8518
H -1.5888 4.3582 0.4583
H -1.0210 3.6935 2.5977
N 0.5590 -3.0578 -0.8593
C -0.9098 0.1990 0.2147
H 2.6031 -5.2896 -1.0004
H -1.2659 1.9987 2.3203
C 0.3273 -1.6324 -0.7916
C -1.4198 2.5794 -0.6844
H 1.8256 -5.4850 -2.5660
C -1.7237 3.2877 0.6330
H 1.3606 -1.3364 1.0645
H -1.3032 0.3265 1.2223
C 0.6132 0.5141 0.2200
H -1.1681 -1.9075 0.7141
O 2.1942 -2.9036 -2.4082
C -1.0242 -1.2897 -0.1774
H 0.9257 3.3222 0.7254
C 1.5158 -3.5899 -1.6626
C 0.6267 2.7345 1.5977
H -2.7746 0.9112 -0.5793
C 1.6946 -5.0855 -1.5646
H -1.4976 0.7427 -1.7655
H 0.3926 -1.2492 -1.8115
C 1.2957 -0.8488 0.0858
H 1.1747 3.1580 2.4412
C -0.8782 2.9059 1.8558
H 0.8249 0.7282 2.3338
H -2.7808 3.1531 0.8786
H 2.1999 1.2952 1.4107
H -2.0126 3.0626 -1.4643

Vibrational wavenumbers, cm⁻¹: 32, 49, 56, 69, 110, 122, 170, 195, 234, 236, 282, 294, 332, 344, 364, 388, 434, 452, 469, 470, 519, 558, 617, 638, 685, 746, 755, 806, 834, 864, 874, 914, 934, 948, 963, 970, 998, 1008, 1017, 1043, 1049, 1059, 1083, 1104, 1114, 1122, 1133, 1147, 1164, 1171, 1194, 1224, 1244, 1256, 1272, 1277, 1284, 1286, 1312, 1320, 1328, 1343, 1348, 1357, 1368, 1382, 1392, 1396, 1399, 1401, 1405, 1412, 1416, 1479, 1484, 1486, 1490, 1491, 1494, 1496, 1508, 1509, 1516, 1547, 1744, 3000, 3003, 3011, 3016, 3019, 3022, 3026, 3035, 3039, 3045, 3051, 3054, 3055, 3063, 3069, 3073, 3078, 3088, 3094, 3111, 3133, 3156, 3649
Zero-point energy: 218.3 kcal/mol
Entropy at 298.15 K (vibrations below 60 cm^-1 counted as 60): 514.2 J/(mol K)
Rotational constants (GHz): 1.493, 0.269, 0.251

CC(=O)N[C@H]1C[C@H]2CCCCCC[C@H]2C1, C13H23NO

38
CC(=O)N[C@H]1C[C@H]2CCCCCC[C@H]2C1
H 1.2552 -0.8887 0.8904
C 1.7357 1.2976 -2.5049
H 3.2442 0.2286 -3.5471
H 0.1714 -1.3923 -1.8879
C 2.1541 -2.0181 -1.2933
C -1.0242 0.4189 1.6100
C -4.1892 0.4101 3.7057
C -2.7735 0.0878 3.2928
H -0.2990 0.6107 -2.2020
H 4.0004 -1.1358 -1.8937
C 2.4282 -0.0142 -2.8643
C -0.8682 -0.8755 0.8256
C 0.4846 -0.7026 0.1345
H 1.7415 -0.6482 -3.4329
N -2.3452 0.6692 2.1429
C 2.9874 -0.7986 -1.6692
H -4.1629 0.8826 4.6848
H -2.9942 1.2060 1.5967
H -4.7422 -0.5212 3.8009
H -1.4515 1.6345 -0.0904
H 2.6022 -2.5021 -0.4216
O -2.0573 -0.6397 3.9597
H 1.4963 1.2262 0.1589
H -4.7033 1.0653 3.0052
C 0.6924 -1.7177 -0.9849
H -1.6680 -0.9377 0.0791
H -0.9160 -1.7629 1.4544
H -0.3368 2.4201 1.0260
H 2.4491 1.9252 -1.9608
H 0.0264 2.2465 -1.7044
C 0.4420 1.2350 -1.6936
H 3.0794 -0.1335 -0.8068
H 1.5142 1.8284 -3.4341
C 0.5527 0.8264 -0.2189
C -0.6056 1.4608 0.5849
H 2.2037 -2.7419 -2.1111
H 0.2106 -2.6520 -0.6862
H -0.3348 0.4030 2.4556

Vibrational wavenumbers, cm⁻¹: 29, 45, 48, 64, 90, 136, 186, 194, 206, 247, 269, 304, 322, 358, 387, 394, 418, 451, 475, 487, 504, 551, 620, 636, 674, 734, 759, 798, 852, 862, 879, 916, 926, 952, 962, 976, 999, 1012, 1023, 1039, 1052, 1059, 1071, 1110, 1117, 1124, 1134, 1150, 1162, 1176, 1193, 1224, 1240, 1244, 1269, 1274, 1282, 1296, 1305, 1323, 1340, 1342, 1348, 1359, 1372, 1375, 1393, 1394, 1398, 1401, 1406, 1413, 1415, 1480, 1480, 1487, 1489, 1493, 1494, 1496, 1505, 1507, 1513, 1547, 1743, 2999, 3002, 3008, 3013, 3014, 3018, 3020, 3030, 3035, 3038, 3051, 3055, 3056, 3060, 3066, 3067, 3077, 3079, 3096, 3111, 3142, 3146, 3650
Zero-point energy: 218.2 kcal/mol
Entropy at 298.15 K (vibrations below 60 cm^-1 counted as 60): 515.6 J/(mol K)
Rotational constants (GHz): 1.500, 0.267, 0.241

CC(=O)N[C@@H]1C[C@@H]2CCCOC[C@@H]2[C@@H]1Cl, C11H18ClNO2

33
CC(=O)N[C@@H]1C[C@@H]2CCCOC[C@@H]2[C@@H]1Cl
H -0.3292 0.7426 -2.0742
H -2.4401 1.8440 -0.3717
H -1.8150 -0.3659 0.3456
C 0.4746 1.1180 -0.1633
H 1.0891 1.9390 -0.5189
C 0.0556 -1.3056 -0.2221
Cl -0.1069 1.6267 1.4691
C 2.1914 -0.3948 0.9928
H 2.9511 0.3840 0.9047
C -1.2238 -0.5157 -0.5618
O 2.8616 -1.6392 0.9239
O -0.5629 3.1695 -2.4976
N -1.7483 1.8481 -1.1007
H -2.1663 4.8486 -0.9315
H 3.0340 -3.4199 1.8325
H 1.7542 -0.2737 -1.0627
H 1.7126 -0.2797 1.9674
H -3.4979 3.7002 -1.1466
H -1.0702 -2.7387 0.8702
C -2.5785 4.0816 -1.5851
H -0.2617 -1.5779 1.8986
C -0.1317 -2.1949 1.0044
H -1.8528 -1.0224 -1.2913
C 2.2849 -2.6336 1.7497
C -0.7303 0.8336 -1.0628
H 0.2942 -1.9640 -1.0597
C 1.1836 -0.2328 -0.1304
C 0.9884 -3.2117 1.2119
C -1.5351 3.0114 -1.7799
H 0.6584 -3.9771 1.9189
H 2.1181 -2.2194 2.7517
H 1.1913 -3.7193 0.2657
H -2.7923 4.5390 -2.5466

Vibrational wavenumbers, cm⁻¹: 27, 44, 51, 64, 73, 135, 176, 208, 234, 247, 255, 289, 330, 344, 396, 436, 453, 462, 524, 536, 564, 573, 626, 655, 686, 733, 771, 837, 893, 900, 924, 942, 955, 994, 997, 1012, 1029, 1054, 1060, 1090, 1093, 1112, 1148, 1152, 1186, 1194, 1206, 1231, 1255, 1266, 1271, 1284, 1293, 1300, 1310, 1337, 1338, 1352, 1366, 1382, 1391, 1396, 1404, 1408, 1413, 1430, 1479, 1481, 1492, 1495, 1498, 1502, 1519, 1544, 1748, 2990, 3018, 3025, 3028, 3035, 3036, 3046, 3058, 3063, 3067, 3074, 3086, 3096, 3111, 3137, 3139, 3158, 3637
Zero-point energy: 179.6 kcal/mol
Entropy at 298.15 K (vibrations below 60 cm^-1 counted as 60): 512.3 J/(mol K)
Rotational constants (GHz): 1.250, 0.286, 0.274

CC(=O)N[C@@H]1C[C@@H]2CCCOC[C@@H]2[C@H]1Cl, C11H18ClNO2

33
CC(=O)N[C@@H]1C[C@@H]2CCCOC[C@@H]2[C@H]1Cl
H 0.0372 -3.8548 -1.5194
C 1.3205 -2.2087 0.9821
H -3.6513 4.0766 -0.0238
H 2.7476 -1.3460 -1.4703
C 1.7891 -0.8414 -1.6249
H -3.9996 2.6690 1.0037
H 1.7447 -3.5841 -1.1456
C 0.7438 -1.8862 -2.0092
H 2.3550 0.6585 -0.2509
C -3.3004 3.4802 0.8135
H 0.3532 1.8343 1.3367
C -0.2162 -0.2310 1.3149
C 1.1865 -0.6956 0.9399
H 2.3299 -2.5102 0.6823
O -1.0505 3.7197 0.0332
C -1.9051 2.9944 0.5105
H -2.3162 1.2056 1.3936
O 0.3557 -2.8886 0.2043
H -0.9606 -0.8698 0.8393
N -1.6574 1.6869 0.8051
H -3.2573 4.1248 1.6899
Cl -0.5470 -0.3198 3.0690
H 0.9372 -2.2145 -3.0336
H 1.8733 -0.3059 1.6960
C 0.7479 -3.1252 -1.1341
C -0.3065 1.1756 0.7634
C 0.2720 0.9721 -0.6335
H 1.1651 -2.5363 2.0109
H 0.5454 1.9131 -1.1025
H 1.9398 -0.1661 -2.4707
H -0.4908 0.4952 -1.2523
C 1.4745 0.0338 -0.4112
H -0.2596 -1.4559 -2.0066

Vibrational wavenumbers, cm⁻¹: 32, 38, 50, 59, 91, 146, 147, 178, 220, 253, 265, 325, 341, 351, 394, 413, 436, 456, 500, 525, 529, 561, 630, 650, 704, 745, 821, 832, 876, 900, 918, 950, 952, 989, 1006, 1016, 1033, 1046, 1060, 1078, 1107, 1128, 1143, 1162, 1183, 1196, 1201, 1218, 1241, 1260, 1270, 1287, 1303, 1308, 1326, 1342, 1349, 1362, 1370, 1382, 1387, 1402, 1406, 1416, 1418, 1428, 1479, 1480, 1490, 1495, 1497, 1510, 1511, 1540, 1750, 2987, 3008, 3018, 3029, 3032, 3034, 3052, 3057, 3057, 3061, 3081, 3082, 3088, 3098, 3136, 3136, 3156, 3621
Zero-point energy: 179.6 kcal/mol
Entropy at 298.15 K (vibrations below 60 cm^-1 counted as 60): 513.9 J/(mol K)
Rotational constants (GHz): 0.828, 0.346, 0.280

CC(=O)N[C@@H]1C[C@@H]2CCCOC[C@H]2[C@H]1Cl, C11H18ClNO2

33
CC(=O)N[C@@H]1C[C@@H]2CCCOC[C@H]2[C@H]1Cl
C -0.3615 -0.9154 0.1317
H 3.2020 2.4284 1.2551
H 1.6557 -1.8254 0.1435
C 0.1665 0.4889 -1.8185
O -2.3036 -1.5380 1.4851
C -0.9977 0.0284 -0.9045
C -3.2233 -0.6407 0.8853
H -3.4936 -0.9912 -0.1177
C 0.9236 -1.3944 -0.5314
H -1.6883 -0.5651 -1.5073
H -0.0460 -0.3355 1.0058
C 3.8016 1.5210 1.2268
N 2.0518 0.7526 -0.2784
H -3.5870 1.4634 0.8471
H 0.2527 1.5760 -1.8636
H 1.5966 1.6192 -0.0583
H -2.3319 1.6868 -1.0732
H -2.2336 0.9609 1.8290
O 3.8878 -0.5274 -0.0075
H 2.1799 -0.4030 -1.9998
C -1.7710 1.1866 -0.2810
H -1.7356 -2.5286 -0.2339
C -2.7207 0.7996 0.8663
H -0.7322 -2.7464 1.2062
H -4.1164 -0.6946 1.5057
H 4.8220 1.7671 0.9461
H 3.8264 1.0804 2.2215
C 1.4400 -0.1425 -1.2458
H 0.0188 0.1366 -2.8364
C -1.2900 -2.0137 0.6236
H -1.0568 1.9269 0.0924
Cl 0.5909 -2.6498 -1.7756
C 3.2730 0.4891 0.2617

Vibrational wavenumbers, cm⁻¹: 34, 45, 57, 66, 83, 99, 144, 180, 206, 235, 277, 306, 339, 347, 367, 381, 397, 453, 479, 514, 542, 616, 643, 690, 719, 770, 785, 837, 848, 907, 918, 944, 976, 993, 1007, 1012, 1039, 1046, 1060, 1072, 1094, 1105, 1114, 1139, 1166, 1176, 1214, 1232, 1239, 1262, 1273, 1282, 1296, 1310, 1315, 1331, 1337, 1344, 1347, 1379, 1386, 1389, 1401, 1404, 1408, 1423, 1479, 1481, 1492, 1498, 1501, 1503, 1509, 1535, 1748, 3001, 3012, 3012, 3024, 3042, 3044, 3054, 3057, 3061, 3089, 3095, 3097, 3101, 3121, 3138, 3146, 3153, 3654
Zero-point energy: 179.3 kcal/mol
Entropy at 298.15 K (vibrations below 60 cm^-1 counted as 60): 519.2 J/(mol K)
Rotational constants (GHz): 0.741, 0.373, 0.310